Calculated enthalpies of isomers (gas phase, 298.15 K)

**C7H9F3N4OS (±0.03 eV)**

isomer,relative enthalpy (eV)
N#C[C@@]1(N(N)C(F)(F)F)CCN(CC=O)S1,0.344
CC(C)O/N=C(\c1n[nH]c(S)n1)C(F)(F)F,0.000

**C7H11F2OP (±0.009 eV)**

isomer,relative enthalpy (eV)
CP(C)CC(=O)/C=C\C(F)F,0.068
CP(C)CC(=O)/C=C/C(F)F,0.000

**C9H14O (±0.02 eV)**

isomer,relative enthalpy (eV)
C=C[C@@H]1C[C@@H]1/C=C/COC,2.157
C=CCO/C=C/C1CCC1,1.946
C=C[C@@H](O/C=C\C)C1CC1,1.930
C=CO[C@@H](C=C)C1CCC1,1.861
C#C[C@@H](C=O)CC(C)(C)C,1.412
C=C[C@@H](CC=O)CC1CC1,1.259
C=CCCC(=C=O)C(C)C,0.921
CC[C@@H]1C[C@H]1/C=C/C(C)=O,0.698
C=C(C)/C=C/[C@@H](C=O)CC,0.631
CC(C)(C)/C=C/C=C/C=O,0.410
C=C/C=C(\C)C(=O)C(C)C,0.333
CCc1cocc1C(C)C,0.000

**C12H12N2O3 (±0.012 eV)**

isomer,relative enthalpy (eV)
C=C/C=C(\C(=O)CN)c1ccc([N+](=O)[O-])cc1,0.072
C=C/C=C(/C(=O)CN)c1ccc([N+](=O)[O-])cc1,0.000

**C3H7NS (±0.011 eV)**

isomer,relative enthalpy (eV)
C=NCSC,1.093
C/C=N/CS,0.783
C/N=C/SC,0.744
CS/C=C\N,0.678
CN(C)C=S,0.558
CCC(N)=S,0.000

**C19H26ClNOS (±0.04 eV)**

isomer,relative enthalpy (eV)
CC(C)[C@@H]1CS[C@@H]2CC[C@H](/C=N/c3ccccc3O)C[C@@]21CCl,0.977
CC(=O)N(C[C@@H]1CCc2ccccc2C1)[C@@H]1C[C@@H](Cl)CC[C@H]1S,0.000